Geometry and vibrations (calculated, gas phase, Å, at the energy minimum)

**CC(=O)C/C=N/OC(=O)CCCO, C8H13NO4**

Harmonic vibrations (cm^-1): 11, 25, 34, 45, 87, 103, 112, 135, 145, 193, 253, 281, 299, 334, 359, 424, 439, 468, 500, 565, 583, 617, 685, 812, 836, 850, 907, 928, 942, 949, 962, 979, 1041, 1053, 1105, 1128, 1135, 1166, 1191, 1200, 1239, 1248, 1300, 1326, 1376, 1379, 1388, 1403, 1412, 1445, 1451, 1463, 1474, 1485, 1486, 1526, 1697, 1779, 1825, 3016, 3032, 3046, 3051, 3056, 3075, 3099, 3102, 3106, 3116, 3158, 3168, 3802
Zero-point energy: 132.1 kcal/mol
Entropy at 298.15 K (vibrations below 60 cm^-1 counted as 60): 516.7 J/(mol K)
Rotational constants (GHz): 2.737, 0.241, 0.233

26
CC(=O)C/C=N/OC(=O)CCCO C8H13NO4
C -3.6026 0.7206 4.1111
C -2.2721 0.9157 3.4380
O -1.2329 0.9808 4.0537
C -2.3047 1.0319 1.9234
C -0.9418 0.9875 1.3262
N -0.7207 0.1232 0.4191
O 0.6241 0.2525 -0.0107
C 0.9630 -0.6637 -0.9605
O 0.2219 -1.4935 -1.4035
C 2.4177 -0.4798 -1.3119
C 2.8368 -1.3112 -2.5149
C 2.4485 -0.6708 -3.8384
O 1.0938 -0.2620 -3.8857
H -3.9953 -0.2620 3.8472
H -4.3212 1.4602 3.7588
H -3.4871 0.7894 5.1876
H -2.7910 1.9824 1.6822
H -2.9247 0.2430 1.4976
H -0.1707 1.6665 1.6738
H 2.6001 0.5832 -1.4728
H 2.9847 -0.7633 -0.4234
H 2.3888 -2.3025 -2.4350
H 3.9193 -1.4453 -2.5061
H 3.0329 0.2364 -3.9954
H 2.6770 -1.3582 -4.6581
H 0.5560 -0.9609 -3.5022

**CC(=O)C/C=N\OC(=O)CCCO, C8H13NO4**

Harmonic vibrations (cm^-1): 21, 26, 49, 69, 74, 103, 120, 137, 168, 187, 220, 259, 350, 402, 430, 484, 486, 504, 536, 556, 596, 642, 736, 780, 799, 845, 874, 905, 922, 960, 967, 997, 1044, 1063, 1094, 1107, 1113, 1155, 1191, 1209, 1222, 1250, 1304, 1311, 1371, 1376, 1386, 1406, 1413, 1430, 1444, 1474, 1482, 1486, 1497, 1516, 1700, 1782, 1831, 3000, 3044, 3048, 3049, 3078, 3089, 3099, 3106, 3116, 3157, 3170, 3198, 3764
Zero-point energy: 132.6 kcal/mol
Entropy at 298.15 K (vibrations below 60 cm^-1 counted as 60): 511.6 J/(mol K)
Rotational constants (GHz): 1.463, 0.349, 0.298

26
CC(=O)C/C=N\OC(=O)CCCO C8H13NO4
C -0.4881 -2.7736 -3.8745
C 0.4108 -2.3254 -2.7557
O 1.4858 -2.8368 -2.5400
C -0.1159 -1.1852 -1.9046
C 0.7889 -0.8438 -0.7709
N 0.6201 0.1146 0.0537
O -0.5738 0.8018 -0.2555
C -0.8118 1.9466 0.4804
O -1.8728 2.4686 0.3008
C 0.2352 2.4588 1.4321
C -0.1126 2.0991 2.8812
C -0.0643 0.6074 3.1673
O 1.2229 0.0595 2.9576
H -1.3948 -3.2122 -3.4559
H -0.7942 -1.9208 -4.4798
H 0.0223 -3.5074 -4.4891
H -0.2732 -0.3085 -2.5375
H -1.1116 -1.4366 -1.5303
H 1.6758 -1.4409 -0.6038
H 1.2254 2.0970 1.1757
H 0.2155 3.5411 1.3202
H 0.5998 2.6023 3.5348
H -1.1086 2.4804 3.1140
H -0.3105 0.4315 4.2129
H -0.8118 0.0798 2.5635
H 1.3411 0.0028 2.0034

**O=S(=O)(O)Cc1ccco1, C5H6O4S**

Harmonic vibrations (cm^-1): 50, 75, 99, 244, 256, 313, 344, 365, 464, 505, 564, 606, 642, 744, 754, 767, 827, 867, 887, 897, 902, 954, 1033, 1096, 1157, 1179, 1193, 1220, 1246, 1282, 1304, 1421, 1444, 1452, 1553, 1654, 3081, 3148, 3264, 3274, 3297, 3746
Zero-point energy: 71.7 kcal/mol
Entropy at 298.15 K (vibrations below 60 cm^-1 counted as 60): 396.2 J/(mol K)
Rotational constants (GHz): 3.029, 0.769, 0.718

16
O=S(=O)(O)Cc1ccco1 C5H6O4S
O 1.8123 -1.6082 -0.5332
S 0.7725 -1.4985 -1.4970
O 0.4750 -2.5468 -2.4021
O 1.0337 -0.2248 -2.3976
C -0.7321 -1.0358 -0.6542
C -0.5151 0.0462 0.3301
C -0.6591 0.1134 1.6743
C -0.2582 1.4341 2.0581
C 0.1074 2.0631 0.9190
O -0.0421 1.2341 -0.1552
H 1.2927 0.5113 -1.8249
H -1.4459 -0.7713 -1.4329
H -1.0690 -1.9375 -0.1473
H -1.0035 -0.6800 2.3130
H -0.2442 1.8526 3.0481
H 0.4756 3.0479 0.7017

**c1ccc(SCN2CCNC2)cc1, C10H14N2S**

Harmonic vibrations (cm^-1): 26, 51, 55, 79, 135, 160, 218, 278, 288, 359, 408, 416, 436, 499, 619, 626, 660, 697, 705, 712, 757, 823, 857, 864, 899, 903, 931, 969, 987, 989, 1006, 1016, 1044, 1055, 1093, 1115, 1119, 1132, 1145, 1172, 1192, 1196, 1240, 1269, 1300, 1305, 1310, 1322, 1338, 1345, 1380, 1399, 1460, 1473, 1480, 1512, 1513, 1519, 1532, 1621, 1632, 2994, 2998, 3064, 3069, 3078, 3102, 3125, 3128, 3179, 3184, 3193, 3199, 3210, 3517
Zero-point energy: 143.9 kcal/mol
Entropy at 298.15 K (vibrations below 60 cm^-1 counted as 60): 461.1 J/(mol K)
Rotational constants (GHz): 1.334, 0.428, 0.381

27
c1ccc(SCN2CCNC2)cc1 C10H14N2S
C 2.5780 -1.8260 -2.2607
C 2.4401 -0.4428 -2.2987
C 1.2117 0.1463 -2.0206
C 0.1055 -0.6471 -1.7164
S -1.4634 0.1169 -1.4101
C -1.8304 -0.4998 0.3008
N -1.3538 0.2746 1.3994
C -1.9181 1.6171 1.5293
C -0.8630 2.3619 2.3811
N 0.2488 1.4157 2.5879
C 0.0917 0.4740 1.4996
C 0.2412 -2.0365 -1.7048
C 1.4757 -2.6207 -1.9622
H 3.5353 -2.2821 -2.4678
H 3.2914 0.1811 -2.5320
H 1.1046 1.2223 -2.0286
H -2.9169 -0.5532 0.3413
H -1.4261 -1.5091 0.3552
H -2.0257 2.0994 0.5510
H -2.8978 1.5680 2.0037
H -0.4952 3.2358 1.8464
H -1.2536 2.6931 3.3399
H 0.0703 0.9103 3.4467
H 0.4958 0.9221 0.5837
H 0.6054 -0.4670 1.6907
H -0.6226 -2.6569 -1.5083
H 1.5712 -3.6974 -1.9464